Distorted molecules, computed positions (Å), relaxed positions (Å), forces (eV/Å, ±0.009) and work on the way back, half of force times distance (eV). Atoms in the order of the SMILES, hydrogens last

Cc1ccc(/C=C\C=C\C(=O)O)cc1

atom	x (Å)	y (Å)	z (Å)	x0 (Å)	y0 (Å)	z0 (Å)	Fx (eV/Å)	Fy (eV/Å)	Fz (eV/Å)	work (eV)
C1	-1.296	-3.840	-1.780	-1.343	-3.797	-1.729	-3.661	1.040	4.953	0.235
C2	-1.249	-2.366	-1.422	-1.204	-2.328	-1.450	1.979	2.109	-0.218	0.088
C3	0.004	-1.698	-1.281	0.053	-1.758	-1.243	1.991	-5.642	-0.546	0.208
C4	0.226	-0.433	-0.954	0.191	-0.407	-0.956	-3.836	2.955	-0.062	0.106
C5	-0.929	0.437	-0.912	-0.933	0.421	-0.860	0.085	-1.175	0.682	0.027
C6	-0.859	1.844	-0.528	-0.844	1.854	-0.557	-2.353	-0.923	-3.061	0.022
C7	-0.080	2.469	0.287	-0.004	2.466	0.302	3.497	0.608	3.223	0.156
C8	0.942	1.860	1.225	0.936	1.810	1.184	-5.497	-2.811	-5.004	0.189
C9	1.767	2.481	1.927	1.811	2.481	1.951	4.170	5.133	2.944	0.127
C10	2.676	1.741	2.801	2.714	1.748	2.852	0.569	2.515	0.574	0.034
O11	2.686	0.569	2.956	2.776	0.549	2.976	0.401	-1.410	0.418	0.036
O12	3.516	2.637	3.486	3.502	2.590	3.557	-0.264	-2.277	0.143	0.060
C13	-2.220	-0.123	-1.144	-2.187	-0.143	-1.103	2.645	2.109	1.167	0.046
C14	-2.298	-1.461	-1.298	-2.321	-1.497	-1.382	-3.282	-3.446	-1.821	0.176
H15	-1.223	-4.417	-0.748	-1.200	-4.378	-0.817	0.150	0.804	-2.245	0.095
H16	-0.619	-4.140	-2.462	-0.600	-4.133	-2.452	2.375	-0.905	-2.049	0.009
H17	-2.321	-4.011	-2.126	-2.331	-4.030	-2.122	0.277	-0.358	-0.148	0.002
H18	0.920	-2.406	-1.390	0.937	-2.378	-1.319	-1.447	1.351	0.182	0.013
H19	1.138	0.011	-0.800	1.179	0.013	-0.835	2.163	0.554	0.187	0.042
H20	-1.577	2.444	-1.119	-1.560	2.481	-1.077	0.382	-0.120	0.515	0.012
H21	-0.093	3.526	0.366	-0.057	3.545	0.377	-0.375	0.897	-0.053	0.001
H22	0.913	0.783	1.231	0.921	0.730	1.263	0.120	-0.282	0.371	0.014
H23	1.905	3.620	1.904	1.885	3.559	1.936	-0.366	-1.846	0.091	0.061
H24	3.999	2.018	4.091	4.055	2.030	4.115	-0.298	0.937	-0.588	-0.010
H25	-3.047	0.556	-1.010	-3.068	0.485	-1.059	-0.385	-0.281	-0.326	0.022
H26	-3.315	-1.884	-1.562	-3.305	-1.912	-1.554	0.958	0.466	0.671	0.001

Sum of the work: 1.773 eV. Energy above the relaxed shape: 1.752 eV

CSC/C=C\CCO

atom	x (Å)	y (Å)	z (Å)	x0 (Å)	y0 (Å)	z0 (Å)	Fx (eV/Å)	Fy (eV/Å)	Fz (eV/Å)	work (eV)
C1	-2.498	-0.840	-1.726	-2.498	-0.840	-1.726	0.003	-0.022	-0.002	0.000
S2	-1.451	0.609	-1.514	-1.451	0.609	-1.514	0.003	-0.018	0.011	0.000
C3	-1.272	0.558	0.295	-1.272	0.558	0.295	0.018	-0.018	-0.085	0.000
C4	-0.230	1.556	0.679	-0.230	1.556	0.679	-0.100	-0.429	-0.042	0.000
C5	0.998	1.267	1.123	0.998	1.267	1.123	0.759	3.132	-0.690	0.000
C6	1.800	0.110	1.250	1.573	-0.099	1.359	-6.177	-6.488	2.475	1.514
C7	2.207	-0.708	0.108	2.207	-0.708	0.108	1.827	0.561	-1.798	0.000
O8	1.248	-1.176	-0.820	1.248	-1.176	-0.820	-0.099	0.204	0.580	0.000
H9	-3.448	-0.707	-1.214	-3.448	-0.707	-1.214	0.006	0.005	0.000	0.000
H10	-2.681	-0.954	-2.792	-2.681	-0.954	-2.792	-0.002	0.002	0.001	0.000
H11	-1.990	-1.728	-1.352	-1.990	-1.728	-1.352	-0.002	0.009	-0.005	0.000
H12	-0.980	-0.454	0.572	-0.980	-0.454	0.572	0.050	-0.002	0.032	0.000
H13	-2.235	0.796	0.747	-2.235	0.796	0.747	0.014	0.027	-0.009	0.000
H14	-0.496	2.598	0.535	-0.496	2.598	0.535	0.029	-0.042	0.219	0.000
H15	1.663	2.102	1.313	1.663	2.102	1.313	-0.462	0.853	0.045	0.000
H16	0.816	-0.794	1.720	0.816	-0.794	1.720	2.147	1.930	-0.875	0.000
H17	2.340	-0.028	2.132	2.340	-0.028	2.132	1.642	0.554	0.979	0.000
H18	2.884	0.015	-0.357	2.884	0.015	-0.357	0.515	-0.451	-1.029	0.000
H19	2.793	-1.580	0.390	2.793	-1.580	0.390	-0.122	0.161	0.226	0.000
H20	0.762	-0.432	-1.195	0.762	-0.432	-1.195	-0.055	0.035	-0.032	0.000

Sum of the work: 1.514 eV. Energy above the relaxed shape: 1.934 eV

CC(=O)[C@H](CBr)N=O

atom	x (Å)	y (Å)	z (Å)	x0 (Å)	y0 (Å)	z0 (Å)	Fx (eV/Å)	Fy (eV/Å)	Fz (eV/Å)	work (eV)
C1	-1.133	-1.377	1.116	-1.102	-1.368	1.129	1.084	0.157	0.805	0.023
C2	-0.257	-0.912	0.016	-0.224	-0.902	0.010	0.443	1.913	0.837	0.014
O3	0.176	-1.584	-0.853	0.174	-1.613	-0.878	0.488	-1.286	-1.383	0.035
C4	0.231	0.614	0.070	0.209	0.574	0.059	-0.234	-1.252	-0.479	0.030
C5	0.597	1.150	-1.311	0.564	1.130	-1.293	-1.754	-1.379	0.991	0.052
Br6	-1.064	1.355	-2.303	-1.068	1.389	-2.312	0.001	0.095	-0.049	0.002
N7	1.355	0.571	1.035	1.356	0.586	1.040	-0.132	0.043	0.237	0.001
O8	2.414	0.912	0.573	2.407	0.906	0.549	0.179	0.024	-0.137	0.001
H9	-2.043	-0.842	1.077	-2.073	-0.878	1.047	-1.225	0.316	-0.176	0.015
H10	-1.243	-2.446	1.099	-1.227	-2.445	1.086	-0.243	-0.272	-0.116	-0.001
H11	-0.683	-1.069	2.072	-0.665	-1.071	2.084	0.053	-0.141	-0.228	-0.001
H12	-0.562	1.154	0.567	-0.570	1.154	0.556	-0.145	0.443	0.085	0.000
H13	1.012	2.093	-1.202	1.043	2.098	-1.217	0.927	1.653	-0.151	0.020
H14	1.176	0.456	-1.872	1.179	0.441	-1.859	0.556	-0.312	-0.236	0.002

Sum of the work: 0.193 eV. Energy above the relaxed shape: 0.195 eV

C[Si](C)(C)/C=C\CO

atom	x (Å)	y (Å)	z (Å)	x0 (Å)	y0 (Å)	z0 (Å)	Fx (eV/Å)	Fy (eV/Å)	Fz (eV/Å)	work (eV)
C1	-1.895	-1.668	0.907	-1.895	-1.668	0.907	1.398	1.325	-1.028	0.000
Si2	-0.470	-0.316	-0.170	-0.707	-0.542	0.009	-4.749	-4.771	4.028	1.462
C3	-1.450	1.175	-0.078	-1.450	1.175	-0.078	0.080	1.882	-0.584	0.000
C4	-0.409	-1.200	-1.715	-0.409	-1.200	-1.715	0.821	0.085	-1.879	0.000
C5	0.876	-0.521	1.014	0.876	-0.521	1.014	1.701	0.781	-0.035	0.000
C6	1.970	0.230	0.817	1.970	0.230	0.817	0.519	-0.043	0.419	0.000
C7	2.137	1.227	-0.286	2.137	1.227	-0.286	0.269	0.086	0.333	0.000
O8	2.233	2.554	0.220	2.233	2.554	0.220	-0.088	-0.113	-0.097	0.000
H9	-1.480	-2.671	1.014	-1.480	-2.671	1.014	0.121	0.000	-0.061	0.000
H10	-2.841	-1.754	0.370	-2.841	-1.754	0.370	0.010	0.079	-0.114	0.000
H11	-2.112	-1.290	1.907	-2.112	-1.290	1.907	0.072	0.106	0.007	0.000
H12	-2.415	1.146	-0.587	-2.415	1.146	-0.587	0.211	-0.275	-0.046	0.000
H13	-0.815	1.879	-0.616	-0.815	1.879	-0.616	-0.328	0.861	-0.070	0.000
H14	-1.617	1.570	0.924	-1.617	1.570	0.924	0.208	-0.243	-0.012	0.000
H15	0.280	-0.567	-2.276	0.280	-0.567	-2.276	0.183	-0.286	-0.879	0.000
H16	0.017	-2.203	-1.680	0.017	-2.203	-1.680	0.019	0.192	0.286	0.000
H17	-1.345	-1.251	-2.274	-1.345	-1.251	-2.274	0.024	0.187	0.279	0.000
H18	0.906	-1.186	1.875	0.906	-1.186	1.875	-0.428	0.000	-0.304	0.000
H19	2.808	0.166	1.505	2.808	0.166	1.505	0.072	0.092	-0.019	0.000
H20	3.072	1.054	-0.818	3.072	1.054	-0.818	-0.056	-0.006	-0.055	0.000
H21	1.323	1.146	-1.010	1.323	1.146	-1.010	-0.088	0.042	-0.189	0.000
H22	1.466	2.704	0.778	1.466	2.704	0.778	0.027	0.021	0.018	0.000

Sum of the work: 1.462 eV. Energy above the relaxed shape: 1.728 eV

CC#CC(=O)Cc1cccs1

atom	x (Å)	y (Å)	z (Å)	x0 (Å)	y0 (Å)	z0 (Å)	Fx (eV/Å)	Fy (eV/Å)	Fz (eV/Å)	work (eV)
C1	-1.264	2.895	-1.680	-1.273	2.910	-1.662	-1.066	2.122	1.085	0.030
C2	-1.323	1.998	-0.564	-1.304	1.986	-0.537	0.150	-2.589	2.828	0.055
C3	-1.352	1.191	0.380	-1.341	1.215	0.393	0.164	2.996	-3.215	0.016
C4	-1.312	0.329	1.490	-1.304	0.289	1.509	1.241	-1.759	1.036	0.050
O5	-2.298	-0.096	2.032	-2.308	-0.103	2.061	-0.937	-0.063	0.447	0.011
C6	0.100	-0.187	1.952	0.082	-0.166	1.933	-1.284	1.317	-0.464	0.030
C7	0.757	-0.914	0.874	0.765	-0.919	0.831	0.757	-1.735	-2.158	0.054
C8	0.492	-2.211	0.403	0.509	-2.198	0.417	0.530	1.753	0.836	0.022
C9	1.308	-2.562	-0.696	1.306	-2.590	-0.691	-1.108	-2.168	0.080	0.032
C10	2.143	-1.619	-1.125	2.152	-1.599	-1.101	0.734	1.699	-0.033	0.020
S11	1.966	-0.196	-0.165	1.978	-0.193	-0.142	-0.196	-0.074	0.383	0.003
H12	-1.068	3.952	-1.288	-1.081	3.923	-1.310	-0.255	-1.391	-0.713	0.030
H13	-2.214	2.879	-2.201	-2.223	2.905	-2.191	-0.189	0.229	-0.048	0.004
H14	-0.530	2.624	-2.371	-0.483	2.633	-2.357	1.345	-0.371	-0.913	0.024
H15	-0.019	-0.806	2.817	-0.038	-0.795	2.812	-0.281	-0.246	0.497	0.000
H16	0.631	0.711	2.209	0.666	0.714	2.208	0.575	0.317	0.275	0.010
H17	-0.219	-2.860	0.877	-0.228	-2.829	0.892	-0.166	-0.176	0.052	-0.002
H18	1.251	-3.554	-1.133	1.258	-3.561	-1.160	0.053	0.201	-0.044	0.000
H19	2.852	-1.632	-1.937	2.868	-1.623	-1.905	-0.065	-0.064	0.070	0.000

Sum of the work: 0.389 eV. Energy above the relaxed shape: 0.394 eV